Relaxed molecules: calculated positions (Å); atoms in the order of the SMILES, hydrogens last

O=CCOC(=S)CC=O

Angles: O1–C2–C3 121°, C2–C3–O4 111°, C3–O4–C5 117°, O4–C5–S6 126°, O4–C5–C7 109°, S6–C5–C7 124°, C5–C7–C8 111°, C7–C8–O9 124°

atom,x (Å),y (Å),z (Å)
O1,0.524,-0.289,3.490
C2,0.225,-0.050,2.349
C3,-0.555,-1.046,1.514
O4,-0.732,-0.574,0.178
C5,0.345,-0.538,-0.607
S6,1.832,-1.065,-0.215
C7,-0.005,0.122,-1.904
C8,-0.061,1.629,-1.761
O9,0.112,2.220,-0.727
H10,0.459,0.909,1.857
H11,-1.561,-1.139,1.918
H12,-0.054,-2.012,1.524
H13,0.731,-0.124,-2.668
H14,-0.985,-0.213,-2.251
H15,-0.276,2.170,-2.697

C=C[C@@H]1CC[C@@H](C(=C)C)C1=O

Angles: C1–C2–C3 125°, C2–C3–C4 119°, C2–C3–C10 113°, C4–C3–C10 104°, C3–C4–C5 103°, C4–C5–C6 104°, C5–C6–C7 117°, C5–C6–C10 103°, C7–C6–C10 114°, C6–C7–C8 121°, C6–C7–C9 117°, C8–C7–C9 122°, C3–C10–C6 109°, C3–C10–O11 125°, C6–C10–O11 126°

atom,x (Å),y (Å),z (Å)
C1,-1.561,-3.134,1.611
C2,-0.691,-2.144,1.801
C3,-0.731,-0.825,1.097
C4,-1.653,-0.666,-0.108
C5,-1.048,0.522,-0.864
C6,0.461,0.262,-0.798
C7,1.372,1.431,-1.037
C8,2.206,1.448,-2.079
C9,1.312,2.558,-0.049
C10,0.640,-0.395,0.573
O11,1.685,-0.539,1.157
H12,-1.467,-4.064,2.152
H13,-2.387,-3.045,0.918
H14,0.125,-2.265,2.503
H15,-0.982,-0.047,1.833
H16,-1.600,-1.564,-0.729
H17,-2.694,-0.511,0.170
H18,-1.407,0.606,-1.888
H19,-1.293,1.452,-0.348
H20,0.702,-0.527,-1.520
H21,2.866,2.286,-2.253
H22,2.254,0.621,-2.775
H23,0.317,3.005,-0.012
H24,2.023,3.338,-0.308
H25,1.548,2.197,0.954